**Electron affinities of radicals (calculated, isolated molecules, 298.15 K, from a machine-learned potential, ±2 kJ/mol)**

radical: anion, electron affinity (kJ/mol)
- [CH2]C(=O)Nc1cc(CN)ccc1C=O: [CH2-]C(=O)Nc1cc(CN)ccc1C=O, 204.7
- CC(=O)[N]c1cc(CN)ccc1C=O: CC(=O)[N-]c1cc(CN)ccc1C=O, 303.9
- [CH2]C(=O)Nc1cc(CO)ccc1C(N)=O: [CH2-]C(=O)Nc1cc(CO)ccc1C(N)=O, 196.7
- CC(=O)[N]c1cc(CO)ccc1C(N)=O: CC(=O)[N-]c1cc(CO)ccc1C(N)=O, 323.6
- CC(=O)Nc1cc(C[O])ccc1C(N)=O: CC(=O)Nc1cc(C[O-])ccc1C(N)=O, 228.5
- CC(=O)Nc1cc(CO)ccc1C([NH])=O: CC(=O)Nc1cc(CO)ccc1C([NH-])=O, 357.0
- [CH2]C(=O)Nc1cc(F)ccc1C(N)=O: [CH2-]C(=O)Nc1cc(F)ccc1C(N)=O, 200.4
- CC(=O)[N]c1cc(F)ccc1C(N)=O: CC(=O)[N-]c1cc(F)ccc1C(N)=O, 332.3
- CC(=O)Nc1cc(F)ccc1C([NH])=O: CC(=O)Nc1cc(F)ccc1C([NH-])=O, 364.3
- [CH2]C(=O)Nc1ccc(Br)c(CN)c1: [CH2-]C(=O)Nc1ccc(Br)c(CN)c1, 210.3
- CC(=O)[N]c1ccc(Br)c(CN)c1: CC(=O)[N-]c1ccc(Br)c(CN)c1, 285.5
- CC(=O)Nc1ccc(Br)c(C[NH])c1: CC(=O)Nc1ccc(Br)c(C[NH-])c1, 137.5
- [CH2]C(=O)Nc1ccc(Br)cc1OC(C)=O: [CH2-]C(=O)Nc1ccc(Br)cc1OC(C)=O, 218.4
- CC(=O)[N]c1ccc(Br)cc1OC(C)=O: CC(=O)[N-]c1ccc(Br)cc1OC(C)=O, 294.9
- [CH2]C(=O)Oc1cc(Br)ccc1NC(C)=O: [CH2-]C(=O)Oc1cc(Br)ccc1NC(C)=O, 269.9
- [CH2]C(=O)Nc1ccc(C(C)=O)c(C(C)=O)c1: [CH2-]C(=O)Nc1ccc(C(C)=O)c(C(C)=O)c1, 234.4
- CC(=O)[N]c1ccc(C(C)=O)c(C(C)=O)c1: CC(=O)[N-]c1ccc(C(C)=O)c(C(C)=O)c1, 315.7
- [CH2]C(=O)c1ccc(NC(C)=O)cc1C(C)=O: [CH2-]C(=O)c1ccc(NC(C)=O)cc1C(C)=O, 242.0
- [CH2]C(=O)c1cc(NC(C)=O)ccc1C(C)=O: [CH2-]C(=O)c1cc(NC(C)=O)ccc1C(C)=O, 246.7
- [CH2]C(=O)Nc1ccc(C)cc1Cl: [CH2-]C(=O)Nc1ccc(C)cc1Cl, 193.8
- CC(=O)[N]c1ccc(C)cc1Cl: CC(=O)[N-]c1ccc(C)cc1Cl, 266.8
- [CH2]C(=O)Nc1ccc(C2CC2)c(F)c1: [CH2-]C(=O)Nc1ccc(C2CC2)c(F)c1, 195.6
- CC(=O)[N]c1ccc(C2CC2)c(F)c1: CC(=O)[N-]c1ccc(C2CC2)c(F)c1, 265.7